A distorted molecule, computed positions (Å) and forces (eV/Å, ±0.009). Atoms in the order of the SMILES, hydrogens last

C#C/C(CC(C)(C)C)=N/C:

Energy above the relaxed shape: 1.721 eV

Positions:
C1 -1.572 -1.223 -2.949
C2 -1.443 -1.057 -1.807
C3 -1.401 -0.734 -0.369
C4 -0.729 0.580 -0.184
C5 0.897 0.634 -0.093
C6 1.224 -0.294 1.173
C7 1.392 0.120 -1.272
C8 1.338 2.014 0.185
N9 -1.840 -1.515 0.461
C10 -1.763 -1.284 1.849
H11 -1.634 -1.518 -3.974
H12 -0.960 1.284 -0.930
H13 -1.172 1.051 0.760
H14 2.378 -0.265 1.198
H15 0.886 0.038 2.072
H16 0.859 -1.333 1.017
H17 1.111 0.661 -2.219
H18 2.567 0.134 -1.277
H19 1.167 -0.944 -1.462
H20 0.958 2.696 -0.568
H21 2.424 2.063 0.336
H22 0.906 2.431 1.200
H23 -2.849 -1.467 2.240
H24 -1.216 -2.012 2.334
H25 -1.481 -0.290 2.165

Forces:
C1 -0.362 -1.147 -5.345
C2 -0.233 0.487 5.717
C3 2.061 2.227 -4.012
C4 0.815 1.656 3.147
C5 -4.520 -0.894 5.670
C6 3.114 -0.720 -4.032
C7 4.496 -2.270 -5.348
C8 -0.687 1.834 2.687
N9 -1.019 -2.847 1.370
C10 -3.997 1.149 0.677
H11 -0.025 0.255 0.203
H12 -0.654 0.554 -1.374
H13 0.864 -0.514 -0.987
H14 -1.587 -0.521 0.250
H15 -1.146 1.317 2.331
H16 0.464 0.657 -0.041
H17 0.055 -0.275 1.030
H18 -1.845 0.082 0.039
H19 -0.140 0.443 0.203
H20 0.410 0.224 -0.301
H21 -0.199 0.107 -0.501
H22 0.626 -0.939 -1.827
H23 1.751 0.417 -0.475
H24 1.471 -1.504 0.818
H25 0.287 0.224 0.101

Bond to hydrogen, length, relaxed length, force on H away from its neighbour:
C1–H11 1.068 1.062 -0.264
C4–H12 1.051 1.092 1.489
C4–H13 1.144 1.090 -1.360
C6–H14 1.155 1.091 -1.594
C6–H15 1.016 1.091 2.874
C6–H16 1.112 1.090 -0.760
C7–H17 1.126 1.091 -1.012
C7–H18 1.175 1.092 -1.844
C7–H19 1.104 1.089 -0.433
C8–H20 1.085 1.091 0.206
C8–H21 1.098 1.091 -0.261
C8–H22 1.179 1.092 -2.134
C10–H23 1.169 1.088 -1.851
C10–H24 1.032 1.090 2.226
C10–H25 1.080 1.091 0.311